## Electron affinities of radicals, calculated (isolated molecules, 298.15 K, from a machine-learned potential, ±0.6 kcal/mol)

| radical | anion | electron affinity (kcal/mol) |
| --- | --- | --- |
| [CH2]S(=O)(=O)c1c(F)cccc1-c1ccccc1 | [CH2-]S(=O)(=O)c1c(F)cccc1-c1ccccc1 | 58.3 |